Conformers (computed, gas phase, atoms numbered as in the SMILES, hydrogens last, ±0.1 kcal/mol):

**O=C[C@@]12CC[C@@H]1CCN[C@H]2NO**

conformer: shape | relative energy (kcal/mol)
- 1: O1-C2-C3-C4 -1°; N9-C10-N11-O12 -73°; C10-N11-O12-H26 131° | 0.00
- 2: O1-C2-C3-C4 20°; N9-C10-N11-O12 -168°; C10-N11-O12-H26 -106° | 0.15
- 3: O1-C2-C3-C4 118°; N9-C10-N11-O12 -63°; C10-N11-O12-H26 128°; hydrogen bond N11-H···O1 2.07 Å | 0.56
- 4: O1-C2-C3-C4 27°; N9-C10-N11-O12 -52°; C10-N11-O12-H26 -124° | 1.47

**O=C[C@@]12CC[C@H]1CCN[C@@H]2NO**

- 1: O1-C2-C3-C4 149°; N9-C10-N11-O12 157°; C10-N11-O12-H26 133°; C2 on C3 axial; C4 on C3 equatorial; C5 on C6 equatorial; N11 on C10 axial | 0.00
- 2: O1-C2-C3-C4 52°; N9-C10-N11-O12 70°; C10-N11-O12-H26 -129°; C2 on C3 axial; C4 on C3 equatorial; C5 on C6 equatorial; N11 on C10 axial | 1.55
- 3: O1-C2-C3-C4 -89°; N9-C10-N11-O12 157°; C10-N11-O12-H26 130°; C2 on C3 axial; C4 on C3 equatorial; C5 on C6 equatorial; N11 on C10 axial | 2.04
- 4: O1-C2-C3-C4 -85°; N9-C10-N11-O12 60°; C10-N11-O12-H26 124° | 3.55
- 5: O1-C2-C3-C4 -83°; N9-C10-N11-O12 154°; C10-N11-O12-H26 125° | 4.07

**O=C[C@@]12CC[C@H]1CCN[C@H]2NO**

- 1: O1-C2-C3-C4 -6°; N9-C10-N11-O12 -60°; C10-N11-O12-H26 -124°; C2 on C3 axial; C4 on C3 equatorial; C5 on C6 equatorial; N11 on C10 equatorial | 0.00
- 2: O1-C2-C3-C4 -78°; N9-C10-N11-O12 -65°; C10-N11-O12-H26 -124°; C2 on C3 axial; C4 on C3 equatorial; C5 on C6 equatorial; N11 on C10 equatorial | 0.97
- 3: O1-C2-C3-C4 -147°; N9-C10-N11-O12 -168°; C10-N11-O12-H26 -130°; C2 on C3 axial; C4 on C3 equatorial; C5 on C6 equatorial; N11 on C10 equatorial; hydrogen bond N9-H···O1 2.27 Å | 1.27
- 4: O1-C2-C3-C4 -138°; N9-C10-N11-O12 58°; C10-N11-O12-H26 133°; C2 on C3 axial; C4 on C3 equatorial; C5 on C6 equatorial; N11 on C10 equatorial | 2.08
- 5: O1-C2-C3-C4 -5°; N9-C10-N11-O12 -166°; C10-N11-O12-H26 -122°; C2 on C3 axial; C4 on C3 equatorial; C5 on C6 equatorial; N11 on C10 equatorial | 2.45

**O=C(O)[C@@H]1CCN[C@@H]1S(=O)(=O)Nc1cc[nH]c1**

- 1: O1-C2-O3-H18 -2°; O1-C2-C4-C5 154°; N7-C8-S9-O10 36°; C8-S9-N12-C13 -58°; S9-N12-C13-C14 114°; hydrogen bond N12-H···O1 2.14 Å | 0.00
- 2: O1-C2-O3-H18 -2°; O1-C2-C4-C5 155°; N7-C8-S9-O10 -95°; C8-S9-N12-C13 -58°; S9-N12-C13-C14 -65°; hydrogen bond N12-H···O1 2.14 Å | 0.54
- 3: O1-C2-O3-H18 6°; O1-C2-C4-C5 26°; N7-C8-S9-O10 42°; C8-S9-N12-C13 75°; S9-N12-C13-C14 -144°; hydrogen bond N12-H···O1 2.13 Å | 1.07
- 4: O1-C2-O3-H18 5°; O1-C2-C4-C5 31°; N7-C8-S9-O10 -50°; C8-S9-N12-C13 59°; S9-N12-C13-C14 -101° | 3.50
- 5: O1-C2-O3-H18 5°; O1-C2-C4-C5 48°; N7-C8-S9-O10 -167°; C8-S9-N12-C13 74°; S9-N12-C13-C14 40°; hydrogen bond N12-H···O1 2.03 Å | 3.71